A relaxed molecule: calculated positions (Å); atoms in no particular order

atom x y z
H1 -1.386 0.603 -1.285
H2 2.196 -0.450 -0.556
O3 -0.603 -2.247 -1.928
H4 0.700 -2.974 -0.590
H5 -0.264 2.647 2.411
C6 -0.147 -1.500 0.280
C7 -1.894 -0.367 -1.310
C8 2.174 1.497 0.358
C9 1.480 2.371 1.192
H10 1.886 3.348 1.408
H11 3.118 1.798 -0.073
C12 0.272 1.978 1.753
C13 -0.243 0.715 1.477
O14 -2.552 -0.563 -2.528
H15 -2.611 -0.372 -0.483
C16 1.657 0.239 0.079
C17 -0.860 -1.435 -1.064
H18 -2.094 -1.288 -2.969
H19 -0.919 -1.744 1.023
O20 0.828 -2.503 0.245
C21 0.442 -0.155 0.635
H22 -1.179 0.403 1.926

Bonds of each atom but hydrogen, with their lengths:
O3: C17 1.213
C6: C17 1.523, H19 1.099, O20 1.399, C21 1.511
C7: H1 1.095, O14 1.398, H15 1.095, C17 1.507
C8: C9 1.393, H11 1.081, C16 1.388
C9: C8 1.393, H10 1.080, C12 1.389
C12: H5 1.081, C9 1.389, C13 1.392
C13: C12 1.392, C21 1.391, H22 1.084
O14: C7 1.398, H18 0.964
C16: H2 1.081, C8 1.388, C21 1.393
C17: O3 1.213, C6 1.523, C7 1.507
O20: H4 0.967, C6 1.399
C21: C6 1.511, C13 1.391, C16 1.393

Double bond: O3=C17
Aromatic bonds: C8:C9, C8:C16, C9:C12, C12:C13, C13:C21, C16:C21

SMILES: O=C(CO)[C@@H](O)c1ccccc1

Atoms in the order of the SMILES: O3, C17, C7, O14, C6, O20, C21, C13, C12, C9, C8, C16